# Tautomeric equilibria, computed (gas phase, 298.15 K, ±0.6 kcal/mol)

tautomer A: tautomer B | ΔH (A to B) (kcal/mol) | ΔG (A to B) (kcal/mol) | B at equilibrium (%)
C=C(O)OC1COC(OS(=O)(=O)O)C1: CC(=O)OC1COC(OS(=O)(=O)O)C1 | -26.4 | -26.9 | >99